## Calculated conformers (gas phase, atoms numbered as in the SMILES, hydrogens last, ±0.4 kJ/mol)

### CS[C@H]1CS[C@]2(C(C)(C)C)COCC[C@H]2[C@H](Cl)C1

| conformer | shape | relative energy (kJ/mol) |
| --- | --- | --- |
| 1 | C1-S2-C3-C4 75°; S5-C6-C7-C8 43°; S5 on C6 equatorial; C7 on C6 axial; C16 on C15 equatorial | 0.0 |
| 2 | C1-S2-C3-C4 168°; S5-C6-C7-C8 54°; S5 on C6 equatorial; C7 on C6 axial; C16 on C15 equatorial | 4.0 |
| 3 | C1-S2-C3-C4 178°; S5-C6-C7-C8 -75°; S5 on C6 equatorial; C7 on C6 axial; C16 on C15 equatorial | 4.5 |
| 4 | C1-S2-C3-C4 -58°; S5-C6-C7-C8 165°; S5 on C6 equatorial; C7 on C6 axial; C16 on C15 equatorial | 4.7 |
| 5 | C1-S2-C3-C4 -65°; S5-C6-C7-C8 -65°; S5 on C6 equatorial; C7 on C6 axial; C16 on C15 equatorial | 9.7 |

### CS[C@H]1CS[C@]2(C(C)(C)C)COCC[C@@H]2[C@H](Cl)C1

| conformer | shape | relative energy (kJ/mol) |
| --- | --- | --- |
| 1 | C1-S2-C3-C4 74°; S5-C6-C7-C8 -73°; S5 on C6 axial; C7 on C6 equatorial; C16 on C15 equatorial | 0.0 |
| 2 | C1-S2-C3-C4 176°; S5-C6-C7-C8 -73°; S5 on C6 axial; C7 on C6 equatorial; C16 on C15 equatorial | 3.9 |
| 3 | C1-S2-C3-C4 -57°; S5-C6-C7-C8 167°; S5 on C6 axial; C7 on C6 equatorial; C16 on C15 equatorial | 4.6 |